Calculated bond dissociation enthalpies (gas phase, 298.15 K, from a machine-learned potential, ±1.8 kJ/mol)

O=CC1CCCO1

| bond | radicals formed | bond dissociation enthalpy (kJ/mol) |
| --- | --- | --- |
| C-C | [CH]=O + [CH]1CCCO1 | 325 |
| C-H | O=C[C]1CCCO1 + [H] | 328 |
| C-H | O=[C]C1CCCO1 + [H] | 374 |
| C-H | O=CC1CC[CH]O1 + [H] | 395 |
| C-H | O=CC1[CH]CCO1 + [H] | 411 |
| C-H | O=CC1C[CH]CO1 + [H] | 413 |

OC1CCCO1

| bond | radicals formed | bond dissociation enthalpy (kJ/mol) |
| --- | --- | --- |
| C-H | OC1CC[CH]O1 + [H] | 396 |
| C-H | O[C]1CCCO1 + [H] | 402 |
| C-H | OC1C[CH]CO1 + [H] | 412 |
| C-O | [OH] + [CH]1CCCO1 | 413 |
| C-H | OC1[CH]CCO1 + [H] | 418 |
| O-H | [O]C1CCCO1 + [H] | 444 |